## Computed bond strengths (isolated molecules, 298.15 K, machine-learned potential, ±3 kJ/mol)

### CC(C)(C)COc1cccc(C2CC2)c1

bond	radicals formed	bond dissociation enthalpy (kJ/mol)
C-C	[CH3] + C[C](C)COc1cccc(C2CC2)c1	370.8
C-C	C[C](C)C + [CH2]Oc1cccc(C2CC2)c1	360.5
C-O	[CH2]C(C)(C)C + [O]c1cccc(C2CC2)c1	286.1
C-O	CC(C)(C)C[O] + [c]1cccc(C2CC2)c1	424.3
C-C	CC(C)(C)COc1c[c]ccc1 + [CH]1CC1	470.0
C-H	[CH2]C(C)(C)COc1cccc(C2CC2)c1 + [H]	428.7
C-H	CC(C)(C)[CH]Oc1cccc(C2CC2)c1 + [H]	405.5
C-H	CC(C)(C)COc1[c]ccc(C2CC2)c1 + [H]	472.7
C-H	CC(C)(C)COc1c[c]cc(C2CC2)c1 + [H]	469.5
C-H	CC(C)(C)COc1cc[c]c(C2CC2)c1 + [H]	473.0
C-H	CC(C)(C)COc1cccc([C]2CC2)c1 + [H]	407.9
C-H	CC(C)(C)COc1cccc(C2[CH]C2)c1 + [H]	452.5
C-H	CC(C)(C)COc1[c]c(C2CC2)ccc1 + [H]	476.3

### COC(=O)C1CCC(C=O)CC1NC(C)=O

bond	radicals formed	bond dissociation enthalpy (kJ/mol)
C-O	[CH3] + CC(=O)NC1CC(C=O)CCC1C([O])=O	367.6
C-O	C[O] + CC(=O)NC1CC(C=O)CCC1[C]=O	420.4
C-C	CO[C]=O + CC(=O)NC1[CH]CCC(C=O)C1	395.4
C-C	COC(=O)C1CC[CH]CC1NC(C)=O + [CH]=O	347.0
C-N	COC(=O)C1[CH]CC(C=O)CC1 + CC([NH])=O	414.0
C-N	COC(=O)C1CCC(C=O)CC1[NH] + C[C]=O	410.9
C-C	COC(=O)C1CCC(C=O)CC1N[C]=O + [CH3]	371.5
C-H	[CH2]OC(=O)C1CCC(C=O)CC1NC(C)=O + [H]	421.3
C-H	COC(=O)[C]1CCC(C=O)CC1NC(C)=O + [H]	395.7
C-H	COC(=O)C1[CH]CC(C=O)CC1NC(C)=O + [H]	420.8
C-H	COC(=O)C1C[CH]C(C=O)CC1NC(C)=O + [H]	414.5
C-H	COC(=O)C1CC[C](C=O)CC1NC(C)=O + [H]	366.6
C-H	COC(=O)C1CCC([C]=O)CC1NC(C)=O + [H]	376.0
C-H	COC(=O)C1CCC(C=O)[CH]C1NC(C)=O + [H]	420.1
C-H	COC(=O)C1CCC(C=O)C[C]1NC(C)=O + [H]	401.2
N-H	COC(=O)C1CCC(C=O)CC1[N]C(C)=O + [H]	451.5
C-H	[CH2]C(=O)NC1CC(C=O)CCC1C(=O)OC + [H]	416.4